A relaxed molecule, computed positions (Å). Atoms in the order of the SMILES, hydrogens last

CC(C)C[SiH2]c1ccccc1

Bonds of each atom but hydrogen, with their lengths:
C1: C2 1.53, H12 1.09, H13 1.09, H14 1.09
C2: C1 1.53, C3 1.53, C4 1.53, H15 1.09
C3: C2 1.53, H16 1.08, H17 1.09, H18 1.09
C4: C2 1.53, Si5 1.88, H19 1.09, H20 1.10
Si5: C4 1.88, C6 1.87, H21 1.48, H22 1.48
C6: Si5 1.87, C7 1.41, C11 1.40
C7: C6 1.41, C8 1.39, H23 1.08
C8: C7 1.39, C9 1.39, H24 1.08
C9: C8 1.39, C10 1.39, H25 1.08
C10: C9 1.39, C11 1.39, H26 1.08
C11: C6 1.40, C10 1.39, H27 1.08

Aromatic bonds: C6:C7, C6:C11, C7:C8, C8:C9, C9:C10, C10:C11

Angles: C1–C2–C3 110°, C1–C2–C4 111°, C3–C2–C4 111°, C2–C4–Si5 116°, C4–Si5–C6 110°, Si5–C6–C7 122°, Si5–C6–C11 121°, C7–C6–C11 118°, C6–C7–C8 121°, C7–C8–C9 120°, C8–C9–C10 119°, C9–C10–C11 120°, C6–C11–C10 121°

Positions:
C1 -0.26 0.56 -2.72
C2 -0.34 -0.64 -1.77
C3 -0.34 -1.94 -2.57
C4 -1.58 -0.56 -0.87
Si5 -1.58 0.83 0.39
C6 -0.08 0.69 1.49
C7 1.07 1.47 1.27
C8 2.20 1.32 2.07
C9 2.21 0.39 3.10
C10 1.08 -0.39 3.33
C11 -0.05 -0.24 2.54
H12 -1.14 0.59 -3.36
H13 0.62 0.49 -3.36
H14 -0.21 1.50 -2.18
H15 0.55 -0.63 -1.14
H16 -0.35 -2.80 -1.91
H17 -1.23 -1.99 -3.20
H18 0.53 -2.01 -3.22
H19 -1.67 -1.49 -0.30
H20 -2.48 -0.49 -1.49
H21 -1.56 2.16 -0.26
H22 -2.80 0.72 1.22
H23 1.08 2.20 0.47
H24 3.07 1.93 1.88
H25 3.08 0.27 3.72
H26 1.08 -1.11 4.14
H27 -0.92 -0.85 2.74